Enthalpies of isomers, calculated (gas phase, 298.15 K)

C13H17NO3S (±0.8 kcal/mol):

isomer	ΔH relative to the lowest isomer listed (kcal/mol)
CS(=O)(=O)[C@@H]1CCN(Cc2ccccc2)C(=O)C1	0.0
CS(=O)(=O)N1CC[C@@H](Cc2ccccc2)CC1=O	0.3

C9H12O4 (±0.6 kcal/mol):

isomer	ΔH relative to the lowest isomer listed (kcal/mol)
C=C[C@@H](OC(=O)CC(=C)C)C(=O)O	0.0
C=CCCC(=O)O[C@@H](C=C)C(=O)O	2.9
C=C[C@@H](CC(C)=O)OC(=O)CC=O	8.2
C=CC(C=C)OC(=O)COC(C)=O	10.9
C=C[C@@H](OC(=O)CC(C)=O)[C@H]1CO1	31.4

C11H16N2O4S2 (±0.3 kcal/mol):

isomer	ΔH relative to the lowest isomer listed (kcal/mol)
C[C@@]1(OC(=O)[C@@H]2CN[C@H]3CCCS[C@H]32)S[C@@H]1[N+](=O)[O-]	0.0
C[C@@]1(OC(=O)[C@@H]2CN[C@H]3CCCS[C@@H]32)S[C@H]1[N+](=O)[O-]	1.2
C[C@@]1(OC(=O)[C@@H]2CN[C@H]3CCCS[C@H]32)S[C@H]1[N+](=O)[O-]	2.2
C[C@@]1(OC(=O)[C@@H]2CN[C@H]3CCCS[C@@H]32)S[C@@H]1[N+](=O)[O-]	2.9

C3H7ClS3 (±0.3 kcal/mol):

isomer	ΔH relative to the lowest isomer listed (kcal/mol)
SCSSCCCl	0.0
CSCSSCCl	2.9

C14H12N2S (±0.3 kcal/mol):

isomer	ΔH relative to the lowest isomer listed (kcal/mol)
C/N=C(\Cc1ccc(C#N)cc1)c1cccs1	0.0
C/N=C(/Cc1ccc(C#N)cc1)c1cccs1	1.1

C14H21NO2 (±0.7 kcal/mol):

isomer	ΔH relative to the lowest isomer listed (kcal/mol)
CC(C)(C)COC(=O)NCCc1ccccc1	0.0
CC(=O)O[C@@H](Cc1ccc(N)cc1)C(C)(C)C	1.5
CC(C)(C)COC(=O)[C@@H](N)Cc1ccccc1	7.4
CC(C)(C)[C@@H](N)C(=O)OCCc1ccccc1	9.4
COc1ccc(CNC(=O)CC(C)(C)C)cc1	14.9
Cc1ccc(CC(=O)O[C@@H](C)CN(C)C)cc1	20.5
CC(C)c1cc(C=O)c(C(C)(C)C)c(NO)c1	67.4
CC(C)[C@@H](CCCc1ccccc1)C[N+](=O)[O-]	75.7